Computed conformers (gas phase, atoms numbered as in the SMILES, hydrogens last, from a machine-learned potential, ±0.004 eV)

CC(=O)Oc1cccc(C(=O)NCS(C)(=O)=O)c1

conformer,shape,ΔE (eV)
1,C1-C2-O4-C5 -180°; C2-O4-C5-C6 132°; C8-C9-C10-O11 24°; C9-C10-N12-C13 177°; C10-N12-C13-S14 -96°,0.000
2,C1-C2-O4-C5 -178°; C2-O4-C5-C6 -123°; C8-C9-C10-O11 -158°; C9-C10-N12-C13 174°; C10-N12-C13-S14 -96°,0.005
3,C1-C2-O4-C5 -179°; C2-O4-C5-C6 61°; C8-C9-C10-O11 154°; C9-C10-N12-C13 174°; C10-N12-C13-S14 -97°,0.010
4,C1-C2-O4-C5 -179°; C2-O4-C5-C6 -124°; C8-C9-C10-O11 16°; C9-C10-N12-C13 175°; C10-N12-C13-S14 -97°,0.019

C[C@@](C#N)(c1nnns1)[C@@H]1NCC[C@H](S)O1

conformer,shape,ΔE (eV)
1,C1-C2-C5-N6 56°; C1-C2-C10-N11 -52°; C13-C14-S15-H27 171°; C2 on C10 equatorial; S15 on C14 equatorial; hydrogen bond N11-H···N6 2.24 Å,0.000
2,C1-C2-C5-N6 57°; C1-C2-C10-N11 176°; C13-C14-S15-H27 170°; C2 on C10 equatorial; S15 on C14 equatorial,0.020
3,C1-C2-C5-N6 55°; C1-C2-C10-N11 -52°; C13-C14-S15-H27 55°; C2 on C10 equatorial; S15 on C14 equatorial; hydrogen bond N11-H···N6 2.25 Å,0.099
4,C1-C2-C5-N6 57°; C1-C2-C10-N11 177°; C13-C14-S15-H27 59°; C2 on C10 equatorial; S15 on C14 equatorial,0.103

C[C@@](C#N)(c1nnns1)[C@H]1NCC[C@@H](S)O1

conformer,shape,ΔE (eV)
1,C1-C2-C5-N6 53°; C1-C2-C10-N11 64°; C13-C14-S15-H27 -170°; C2 on C10 equatorial; S15 on C14 equatorial,0.000
2,C1-C2-C5-N6 -21°; C1-C2-C10-N11 176°; C13-C14-S15-H27 52°; C2 on C10 equatorial; S15 on C14 equatorial,0.058
3,C1-C2-C5-N6 52°; C1-C2-C10-N11 64°; C13-C14-S15-H27 -65°; C2 on C10 equatorial; S15 on C14 equatorial,0.095
4,C1-C2-C5-N6 -93°; C1-C2-C10-N11 179°; C13-C14-S15-H27 -170°; C2 on C10 equatorial; S15 on C14 equatorial,0.101
5,C1-C2-C5-N6 16°; C1-C2-C10-N11 -68°; C13-C14-S15-H27 -172°; C2 on C10 equatorial; S15 on C14 equatorial,0.128

C[S@@](=O)[C@@H]1C(=O)OC[C@@H]1c1cccs1

conformer,shape,ΔE (eV)
1,C1-S2-C4-C5 -63°; C8-C9-C10-C11 -38°,0.000
2,C1-S2-C4-C5 -64°; C8-C9-C10-C11 143°,0.043
3,C1-S2-C4-C5 50°; C8-C9-C10-C11 151°,0.164
4,C1-S2-C4-C5 50°; C8-C9-C10-C11 -30°,0.181
5,C1-S2-C4-C5 -71°; C8-C9-C10-C11 149°,0.239